## Conformers (calculated, gas phase, atoms numbered as in the SMILES, hydrogens last, from a machine-learned potential, ±0.004 eV)

### N#C[C@@H]1C[C@@H](C(N)=O)CC[C@H]1CO

{"conformer": "1", "shape": "C4-C5-C6-N7 -119°; C5-C6-N7-H18 179°; C10-C11-C12-O13 -179°; C11-C12-O13-H27 -178°; C2 on C3 axial; C6 on C5 equatorial; C12 on C11 axial", "delta_e_ev": 0.000}
{"conformer": "2", "shape": "C4-C5-C6-N7 -162°; C5-C6-N7-H18 178°; C10-C11-C12-O13 -156°; C11-C12-O13-H27 -66°; C2 on C3 equatorial; C6 on C5 axial; C12 on C11 equatorial", "delta_e_ev": 0.016}
{"conformer": "3", "shape": "C4-C5-C6-N7 -170°; C5-C6-N7-H18 11°; C10-C11-C12-O13 -156°; C11-C12-O13-H27 -66°; C2 on C3 equatorial; C6 on C5 axial; C12 on C11 equatorial", "delta_e_ev": 0.016}
{"conformer": "4", "shape": "C4-C5-C6-N7 -172°; C5-C6-N7-H18 9°; C10-C11-C12-O13 -61°; C11-C12-O13-H27 -79°; C2 on C3 equatorial; C6 on C5 axial; C12 on C11 equatorial", "delta_e_ev": 0.022}
{"conformer": "5", "shape": "C4-C5-C6-N7 -44°; C5-C6-N7-H18 -13°; C10-C11-C12-O13 64°; C11-C12-O13-H27 170°; C2 on C3 equatorial; C6 on C5 axial; C12 on C11 equatorial", "delta_e_ev": 0.041}

### N#C[C@@H]1C[C@H](C(N)=O)CC[C@@H]1CO

{"conformer": "1", "shape": "C4-C5-C6-N7 130°; C5-C6-N7-H18 178°; C10-C11-C12-O13 59°; C11-C12-O13-H27 177°; C2 on C3 equatorial; C6 on C5 equatorial; C12 on C11 axial", "delta_e_ev": 0.000}
{"conformer": "2", "shape": "C4-C5-C6-N7 126°; C5-C6-N7-H18 0°; C10-C11-C12-O13 152°; C11-C12-O13-H27 72°; C2 on C3 equatorial; C6 on C5 equatorial; C12 on C11 axial", "delta_e_ev": 0.008}
{"conformer": "3", "shape": "C4-C5-C6-N7 128°; C5-C6-N7-H18 -2°; C10-C11-C12-O13 60°; C11-C12-O13-H27 75°; C2 on C3 equatorial; C6 on C5 equatorial; C12 on C11 axial", "delta_e_ev": 0.019}
{"conformer": "4", "shape": "C4-C5-C6-N7 116°; C5-C6-N7-H18 0°; C10-C11-C12-O13 61°; C11-C12-O13-H27 -83°; C2 on C3 equatorial; C6 on C5 equatorial; C12 on C11 axial", "delta_e_ev": 0.048}
{"conformer": "5", "shape": "C4-C5-C6-N7 52°; C5-C6-N7-H18 -21°; C10-C11-C12-O13 67°; C11-C12-O13-H27 -171°; C2 on C3 axial; C6 on C5 axial; C12 on C11 equatorial", "delta_e_ev": 0.049}

### N#C[C@@H]1C[C@H](C(N)=O)CC[C@H]1CO

{"conformer": "1", "shape": "C4-C5-C6-N7 123°; C5-C6-N7-H18 3°; C10-C11-C12-O13 63°; C11-C12-O13-H27 171°; C2 on C3 equatorial; C6 on C5 equatorial; C12 on C11 equatorial", "delta_e_ev": 0.000}
{"conformer": "2", "shape": "C4-C5-C6-N7 128°; C5-C6-N7-H18 -5°; C10-C11-C12-O13 -58°; C11-C12-O13-H27 -170°; C2 on C3 equatorial; C6 on C5 equatorial; C12 on C11 equatorial", "delta_e_ev": 0.050}
{"conformer": "3", "shape": "C4-C5-C6-N7 126°; C5-C6-N7-H18 179°; C10-C11-C12-O13 -156°; C11-C12-O13-H27 -66°; C2 on C3 equatorial; C6 on C5 equatorial; C12 on C11 equatorial", "delta_e_ev": 0.052}
{"conformer": "4", "shape": "C4-C5-C6-N7 -64°; C5-C6-N7-H18 175°; C10-C11-C12-O13 63°; C11-C12-O13-H27 172°; C2 on C3 equatorial; C6 on C5 equatorial; C12 on C11 equatorial", "delta_e_ev": 0.075}
{"conformer": "5", "shape": "C4-C5-C6-N7 122°; C5-C6-N7-H18 -5°; C10-C11-C12-O13 -62°; C11-C12-O13-H27 73°; C2 on C3 equatorial; C6 on C5 equatorial; C12 on C11 equatorial", "delta_e_ev": 0.088}

### O[C@@H](Br)CCc1cccs1

{"conformer": "1", "shape": "H11-O1-C2-Br3 -75°; O1-C2-C4-C5 -68°; C2-C4-C5-C6 60°; C4-C5-C6-C7 -105°", "delta_e_ev": 0.000}
{"conformer": "2", "shape": "H11-O1-C2-Br3 64°; O1-C2-C4-C5 176°; C2-C4-C5-C6 -56°; C4-C5-C6-C7 104°", "delta_e_ev": 0.008}
{"conformer": "3", "shape": "H11-O1-C2-Br3 62°; O1-C2-C4-C5 177°; C2-C4-C5-C6 -59°; C4-C5-C6-C7 -72°", "delta_e_ev": 0.037}
{"conformer": "4", "shape": "H11-O1-C2-Br3 -75°; O1-C2-C4-C5 -69°; C2-C4-C5-C6 62°; C4-C5-C6-C7 67°", "delta_e_ev": 0.055}
{"conformer": "5", "shape": "H11-O1-C2-Br3 61°; O1-C2-C4-C5 176°; C2-C4-C5-C6 -175°; C4-C5-C6-C7 -109°", "delta_e_ev": 0.070}

19
O[C@@H](Br)CCc1cccs1 conformer 1, 0.000 eV
O -1.39 0.69 1.41
C -0.92 1.84 0.84
Br 0.69 2.53 1.84
C -0.59 1.76 -0.64
C 0.61 0.89 -1.03
C 0.48 -0.55 -0.63
C 1.10 -1.21 0.39
C 0.71 -2.57 0.52
C -0.22 -2.92 -0.42
S -0.60 -1.61 -1.45
H -0.80 -0.04 1.17
H -1.65 2.62 1.04
H -1.49 1.39 -1.13
H -0.41 2.78 -0.99
H 1.51 1.28 -0.56
H 0.75 0.97 -2.11
H 1.82 -0.72 1.04
H 1.09 -3.25 1.27
H -0.69 -3.88 -0.56

19
O[C@@H](Br)CCc1cccs1 conformer 2, 0.008 eV
O -1.59 2.71 0.66
C -1.10 1.42 0.77
Br -1.56 0.66 2.56
C -1.71 0.58 -0.32
C -1.18 -0.86 -0.36
C 0.30 -0.93 -0.51
C 1.23 -1.22 0.45
C 2.57 -1.14 -0.02
C 2.64 -0.78 -1.33
S 1.08 -0.54 -2.00
H -1.15 3.26 1.31
H -0.02 1.38 0.77
H -2.80 0.58 -0.20
H -1.48 1.09 -1.26
H -1.46 -1.38 0.55
H -1.67 -1.38 -1.19
H 0.95 -1.48 1.47
H 3.44 -1.34 0.59
H 3.52 -0.65 -1.94

19
O[C@@H](Br)CCc1cccs1 conformer 3, 0.037 eV
O 1.75 0.95 -2.52
C 0.61 0.68 -1.81
Br -1.00 1.13 -2.89
C 0.60 -0.79 -1.46
C -0.58 -1.22 -0.59
C -0.64 -0.49 0.72
C 0.19 -0.63 1.80
C -0.13 0.26 2.86
C -1.19 1.07 2.57
S -1.80 0.75 1.00
H 1.79 1.89 -2.71
H 0.49 1.32 -0.94
H 0.62 -1.36 -2.39
H 1.53 -0.98 -0.93
H -1.51 -1.08 -1.14
H -0.49 -2.29 -0.39
H 0.99 -1.36 1.84
H 0.41 0.30 3.80
H -1.64 1.83 3.18

19
O[C@@H](Br)CCc1cccs1 conformer 4, 0.055 eV
O 0.33 -0.95 -1.93
C 1.56 -1.02 -1.32
Br 2.74 0.49 -1.91
C 1.55 -1.08 0.20
C 1.10 0.19 0.93
C -0.31 0.60 0.66
C -1.47 -0.05 1.01
C -2.64 0.62 0.56
C -2.36 1.76 -0.13
S -0.67 2.03 -0.23
H -0.18 -0.24 -1.52
H 2.07 -1.88 -1.74
H 0.90 -1.91 0.46
H 2.56 -1.33 0.52
H 1.78 1.01 0.68
H 1.21 0.01 2.00
H -1.47 -0.97 1.57
H -3.64 0.27 0.75
H -3.05 2.46 -0.58

### c1cn(CC[C@@H]2CCCc3[nH]ncc3[C@@H]2COc2cnns2)nn1

{"conformer": "1", "shape": "C2-N3-C4-C5 128°; N3-C4-C5-C6 -65°; C4-C5-C6-C7 -88°; C14-C15-C16-O17 172°; C15-C16-O17-C18 178°", "delta_e_ev": 0.000}
{"conformer": "2", "shape": "C2-N3-C4-C5 70°; N3-C4-C5-C6 54°; C4-C5-C6-C7 -177°; C14-C15-C16-O17 -62°; C15-C16-O17-C18 178°", "delta_e_ev": 0.052}
{"conformer": "3", "shape": "C2-N3-C4-C5 86°; N3-C4-C5-C6 180°; C4-C5-C6-C7 -57°; C14-C15-C16-O17 178°; C15-C16-O17-C18 177°", "delta_e_ev": 0.073}
{"conformer": "4", "shape": "C2-N3-C4-C5 96°; N3-C4-C5-C6 174°; C4-C5-C6-C7 -179°; C14-C15-C16-O17 166°; C15-C16-O17-C18 178°", "delta_e_ev": 0.080}
{"conformer": "5", "shape": "C2-N3-C4-C5 68°; N3-C4-C5-C6 90°; C4-C5-C6-C7 -55°; C14-C15-C16-O17 -64°; C15-C16-O17-C18 177°", "delta_e_ev": 0.106}

### CC(=O)OCNS(=O)(=O)CC=O

{"conformer": "1", "shape": "C1-C2-O4-C5 -178°; C2-O4-C5-N6 -70°; O4-C5-N6-S7 -81°; C5-N6-S7-O8 -163°; N6-S7-C10-C11 -67°", "delta_e_ev": 0.000}
{"conformer": "2", "shape": "C1-C2-O4-C5 -180°; C2-O4-C5-N6 67°; O4-C5-N6-S7 79°; C5-N6-S7-O8 -5°; N6-S7-C10-C11 62°", "delta_e_ev": 0.103}
{"conformer": "3", "shape": "C1-C2-O4-C5 -180°; C2-O4-C5-N6 -179°; O4-C5-N6-S7 78°; C5-N6-S7-O8 173°; N6-S7-C10-C11 75°", "delta_e_ev": 0.129}
{"conformer": "4", "shape": "C1-C2-O4-C5 -179°; C2-O4-C5-N6 67°; O4-C5-N6-S7 75°; C5-N6-S7-O8 -127°; N6-S7-C10-C11 177°", "delta_e_ev": 0.139}
{"conformer": "5", "shape": "C1-C2-O4-C5 -179°; C2-O4-C5-N6 -165°; O4-C5-N6-S7 -74°; C5-N6-S7-O8 -36°; N6-S7-C10-C11 68°", "delta_e_ev": 0.142}